Calculated electron affinities of radicals (isolated molecules, 298.15 K, ±0.6 kcal/mol)

radical	anion	electron affinity (kcal/mol)
COc1ccc([C](C=O)C=CC(F)(F)F)cc1	COc1ccc([C-](C=O)C=CC(F)(F)F)cc1	59.4